Proton affinities, calculated (gas phase, 298.15 K, from a machine-learned potential, ±2 kJ/mol)

C=CCOC(C=C)Oc1ccccc1:

| ion formed | atom | proton affinity (kJ/mol) |
| --- | --- | --- |
| C=CC[OH+]C(C=C)Oc1ccccc1 | O | 844 |

CC(=O)Oc1ccc2cc(Cl)oc2c1:

| ion formed | atom | proton affinity (kJ/mol) |
| --- | --- | --- |
| CC(=[OH+])Oc1ccc2cc(Cl)oc2c1 | O | 838 |
| CC(=O)[OH+]c1ccc2cc(Cl)oc2c1 | O | 759 |